Computed bond lengths and angles of CC(=O)C[C@@H](Cl)CCC(C)C (gas phase, atoms numbered as in the SMILES, hydrogens last)

| bond | length (Å) |
| --- | --- |
| C1-C2 | 1.506 |
| C2=O3 | 1.212 |
| C2-C4 | 1.516 |
| C4-C5 | 1.516 |
| C5-Cl6 | 1.804 |
| C5-C7 | 1.517 |
| C7-C8 | 1.521 |
| C8-C9 | 1.527 |
| C9-C10 | 1.524 |
| C9-C11 | 1.524 |

| angle | value (degrees) |
| --- | --- |
| C1-C2-O3 | 122.0 |
| C1-C2-C4 | 116.0 |
| O3-C2-C4 | 122.0 |
| C2-C4-C5 | 113.1 |
| C4-C5-Cl6 | 107.9 |
| C4-C5-C7 | 113.0 |
| Cl6-C5-C7 | 110.0 |
| C5-C7-C8 | 113.7 |
| C7-C8-C9 | 114.0 |
| C8-C9-C10 | 112.2 |
| C8-C9-C11 | 109.9 |
| C10-C9-C11 | 110.2 |